**Geometry and vibrations, calculated (isolated molecules, Å, at the energy minimum)**

COC/C=C\[C@H](C=O)c1ccc(Cl)cc1, C12H13ClO2:

28
C12H13ClO2
C 1.603 1.779 1.305
O 0.786 2.303 0.278
C -0.447 2.794 0.774
C -1.369 1.724 1.306
C -1.708 0.614 0.648
C -1.215 0.240 -0.719
C -2.340 -0.255 -1.609
O -3.463 -0.485 -1.233
C -0.168 -0.859 -0.664
C 1.137 -0.628 -1.091
C 2.094 -1.635 -1.030
C 1.735 -2.882 -0.536
Cl 2.920 -4.141 -0.456
C 0.438 -3.137 -0.109
C -0.508 -2.123 -0.178
H 2.541 1.480 0.846
H 1.799 2.539 2.067
H 1.142 0.908 1.778
H -0.257 3.535 1.557
H -0.911 3.313 -0.065
H -1.788 1.881 2.292
H -2.387 -0.089 1.113
H -0.761 1.100 -1.214
H -2.047 -0.431 -2.659
H 1.410 0.352 -1.456
H 3.107 -1.459 -1.359
H 0.177 -4.115 0.267
H -1.521 -2.321 0.147

Vibrational wavenumbers, cm⁻¹: 20, 46, 51, 62, 89, 114, 150, 158, 161, 203, 228, 276, 326, 339, 371, 399, 417, 429, 494, 532, 630, 649, 667, 723, 735, 762, 825, 844, 846, 910, 930, 963, 969, 986, 994, 1005, 1036, 1064, 1118, 1121, 1130, 1151, 1184, 1199, 1205, 1223, 1244, 1258, 1307, 1315, 1324, 1344, 1396, 1410, 1432, 1445, 1477, 1495, 1505, 1516, 1528, 1620, 1642, 1703, 1775, 2933, 3002, 3012, 3066, 3072, 3080, 3140, 3161, 3177, 3185, 3191, 3211, 3213
Zero-point energy: 586 kJ/mol
Entropy at 298.15 K (vibrations below 60 cm^-1 counted as 60): 521.5 J/(mol K)
Rotational constants (GHz): 0.787, 0.321, 0.251

COc1ccc([C@H](C=O)/C=C/C(F)(F)F)cc1, C12H11F3O2:

28
C12H11F3O2
C 1.642 2.440 3.471
O 0.821 1.287 3.501
C 0.664 0.611 2.336
C -0.148 -0.523 2.396
C -0.365 -1.281 1.259
C 0.214 -0.929 0.038
C -0.036 -1.742 -1.209
C 1.295 -2.098 -1.848
O 1.591 -1.857 -2.991
C -0.968 -1.115 -2.205
C -1.690 -0.025 -1.968
C -2.627 0.554 -2.971
F -2.676 -0.140 -4.109
F -3.876 0.611 -2.485
F -2.281 1.811 -3.285
C 1.021 0.203 -0.008
C 1.253 0.976 1.127
H 1.641 2.832 4.482
H 2.663 2.188 3.179
H 1.242 3.191 2.788
H -0.596 -0.789 3.343
H -1.000 -2.156 1.318
H -0.465 -2.703 -0.898
H 2.004 -2.600 -1.168
H -1.040 -1.606 -3.167
H -1.643 0.513 -1.031
H 1.475 0.500 -0.946
H 1.886 1.846 1.054

Vibrational wavenumbers, cm⁻¹: 26, 31, 36, 57, 85, 90, 107, 144, 182, 185, 239, 257, 284, 305, 349, 400, 415, 424, 449, 496, 535, 557, 565, 589, 638, 689, 717, 746, 751, 826, 830, 847, 860, 878, 947, 963, 978, 996, 1018, 1032, 1078, 1086, 1130, 1168, 1175, 1183, 1198, 1206, 1214, 1272, 1292, 1309, 1312, 1336, 1338, 1348, 1361, 1416, 1457, 1481, 1508, 1517, 1556, 1628, 1663, 1738, 1776, 2941, 3000, 3025, 3095, 3163, 3172, 3176, 3191, 3198, 3208, 3222
Zero-point energy: 548 kJ/mol
Entropy at 298.15 K (vibrations below 60 cm^-1 counted as 60): 541.8 J/(mol K)
Rotational constants (GHz): 0.646, 0.239, 0.201